Computed isomers of C8H8BF3N2O3 (isolated molecules, 298.15 K, machine-learned potential, ±0.03 eV)

isomer: enthalpy above the lowest of these (eV)
- COB(OC(C)=O)c1nccnc1C(F)(F)F: 2.994
- O=C(NB(O)O)Nc1ccc(C(F)(F)F)cc1: 0.000